**Tautomeric equilibria (computed, isolated molecules, 298.15 K, ±0.3 kcal/mol)**

tautomer A: tautomer B | ΔH (A to B) (kcal/mol) | ΔG (A to B) (kcal/mol) | B at equilibrium (%)
NC1=NC=CC1S: Nc1[nH]ccc1S | -7.5 | -7.8 | >99
N=C1NC=CC1S: Nc1[nH]ccc1S | -9.8 | -9.9 | >99
N=c1[nH][nH]cc1Cl: Nc1[nH]ncc1Cl | -19.5 | -20.1 | >99
Nc1n[nH]cc1Cl: Nc1[nH]ncc1Cl | 2.2 | 1.9 | 4
NC1=NN=CC1Cl: Nc1[nH]ncc1Cl | -15.1 | -15.3 | >99
N=C1NN=CC1Cl: Nc1[nH]ncc1Cl | -14.4 | -14.6 | >99
NC1C(=O)NC=C1S: Nc1c(S)c[nH]c1O | 5.0 | 4.9 | <1
N=C1C(=O)NCC1S: Nc1c(S)c[nH]c1O | 8.0 | 7.6 | <1
N=C1C(S)=CNC1O: Nc1c(S)c[nH]c1O | -9.1 | -9.4 | >99
NC1C(=S)C=NC1O: Nc1c(S)c[nH]c1O | -14.6 | -15.1 | >99
Nc1cn[nH]c1F: Nc1c[nH]nc1F | -4.3 | -4.5 | >99
Nc1cn[nH]n1: Nc1c[nH]nn1 | 4.1 | 4.1 | <1
Nc1cnn[nH]1: Nc1c[nH]nn1 | -2.0 | -1.7 | 95
N=c1cn[nH][nH]1: Nc1c[nH]nn1 | -21.7 | -22.1 | >99
NC1=NC=NC(=O)C1: Nc1cc(O)ncn1 | -17.6 | -16.6 | >99
Nc1cc(=O)nc[nH]1: Nc1cc(O)ncn1 | -14.7 | -14.1 | >99